Proton affinities, calculated (isolated molecules, 298.15 K, from a machine-learned potential, ±1.8 kJ/mol)

**CCC(C)=NO**

| ion formed | atom | proton affinity (kJ/mol) |
| --- | --- | --- |
| CCC(C)=N[OH2+] | O | 779 |

**CCC(COC)=NO**

| ion formed | atom | proton affinity (kJ/mol) |
| --- | --- | --- |
| CCC(COC)=[NH+]O | N | 906 |
| CCC(C[OH+]C)=NO | O | 848 |